## Deprotonation enthalpies, calculated (isolated molecules, 298.15 K, machine-learned potential, ±0.5 kcal/mol)

### CC(=O)NCCCCCF

{"ion_formed": "CC(=O)[N-]CCCCCF", "atom": "N", "deprotonation_enthalpy_kcal_per_mol": 354.9}
{"ion_formed": "[CH2-]C(=O)NCCCCCF", "atom": "C", "deprotonation_enthalpy_kcal_per_mol": 370.8}

### C#CC1CCC(OC(C)=O)CC1CC

{"ion_formed": "C#CC1CCC(OC([CH2-])=O)CC1CC", "atom": "C", "deprotonation_enthalpy_kcal_per_mol": 368.9}
{"ion_formed": "[C-]#CC1CCC(OC(C)=O)CC1CC", "atom": "C", "deprotonation_enthalpy_kcal_per_mol": 373.8}